Reaction energies (computed, isolated molecules, 298.15 K, from a machine-learned potential, ±0.8 kcal/mol)

reaction: type; heat of reaction (kcal/mol); Gibbs energy of reaction (kcal/mol)
O=C(O)C1CCC(c2ccccc2)CC1 + C ⇌ CC1CCC(c2ccccc2)CC1 + O=CO: exchange of groups with methane; 8.9; 6.9
O=C(O)C1CCC(c2ccccc2)CC1 + O[N+](=O)[O-] ⇌ O=C(O)C1CCC(c2ccccc2[N+](=O)[O-])CC1 + O: nitration of the aromatic ring with nitric acid; -27.7; -25.9
O=C(O)C1CCC(c2ccccc2)CC1 + ClCl ⇌ O=C(O)C1CCC(c2ccc(Cl)cc2)CC1 + Cl: chlorination of the aromatic ring; -29.5; -28.8
O=C(O)C1CCC(c2ccccc2)CC1 + O[N+](=O)[O-] ⇌ O=C(O)C1CCC(c2ccc([N+](=O)[O-])cc2)CC1 + O: nitration of the aromatic ring with nitric acid; -31.0; -29.4
CC(=O)C1CCCC(Cc2ccccc2)O1 + C ⇌ CC(=O)C1CCCC(C)O1 + Cc1ccccc1: exchange of groups with methane; 3.3; -0.1
CC(=O)C1CCCC(Cc2ccccc2)O1 + CN ⇌ CN=C(C)C1CCCC(Cc2ccccc2)O1 + O: imine formation with methylamine; -0.2; 0.6
CC(=O)C1CCCC(Cc2ccccc2)O1 + CO ⇌ COC(C)(O)C1CCCC(Cc2ccccc2)O1: addition of methanol to the carbonyl group; -9.8; 3.9
CC(=O)C1CCCC(Cc2ccccc2)O1 + ClCl ⇌ CC(=O)C1CCCC(Cc2ccccc2Cl)O1 + Cl: chlorination of the aromatic ring; -29.7; -28.8
OB(O)Cc1ccsn1 + ClCl ⇌ OB(O)Cc1cc(Cl)sn1 + Cl: chlorination of the aromatic ring; -24.8; -24.3
OB(O)Cc1ccsn1 + ClCl ⇌ OB(O)C(Cl)c1ccsn1 + Cl: chlorination of a saturated carbon; -24.4; -23.5
OB(O)Cc1ccsn1 + O[N+](=O)[O-] ⇌ O=[N+]([O-])c1csnc1CB(O)O + O: nitration of the aromatic ring with nitric acid; -21.7; -20.2
C=Cc1cccc(CCC(N)=O)c1 + Cl ⇌ NC(=O)CCc1cccc(CCCl)c1: addition of hydrogen chloride to the C=C bond; -13.8; -2.5
C=Cc1cccc(CCC(N)=O)c1 + ClCl ⇌ C=Cc1cc(CCC(N)=O)ccc1Cl + Cl: chlorination of the aromatic ring; -29.0; -28.3
C=Cc1cccc(CCC(N)=O)c1 + ClCl ⇌ C=Cc1ccc(Cl)c(CCC(N)=O)c1 + Cl: chlorination of the aromatic ring; -30.4; -29.8
C=Cc1cccc(CCC(N)=O)c1 + C=CC=C ⇌ NC(=O)CCc1cccc(C2CC=CCC2)c1: Diels-Alder reaction with 1,3-butadiene; -37.6; -22.4
COC(=O)C(N)(C#N)CC1CO1 + C ⇌ CC1CO1 + COC(=O)C(C)(N)C#N: exchange of groups with methane; 3.0; 0.6
COC(=O)C(N)(C#N)CC1CO1 + O ⇌ COC(=O)C(N)(CC1CO1)C(N)=O: addition of water to the C≡N bond; -23.7; -11.8
COC(=O)C(N)(C#N)CC1CO1 + O ⇌ CO + N#CC(N)(CC1CO1)C(=O)O: hydrolysis of the C(=O)-O bond; 4.5; 3.7
COC(=O)C(N)(C#N)CC1CO1 + O ⇌ COC(=O)C(N)(C#N)CC(O)CO: opening of the epoxide with water; -22.8; -12.0
COc1cccc(NS(=O)(=O)C2(N)CCCC(Cl)C2)c1 + O[N+](=O)[O-] ⇌ COc1ccc([N+](=O)[O-])c(NS(=O)(=O)C2(N)CCCC(Cl)C2)c1 + O: nitration of the aromatic ring with nitric acid; -29.7; -27.8
COc1cccc(NS(=O)(=O)C2(N)CCCC(Cl)C2)c1 + ClCl ⇌ COc1cccc(NS(=O)(=O)C2(N)CCCC(Cl)C2Cl)c1 + Cl: chlorination of a saturated carbon; -23.1; -22.5
COc1cccc(NS(=O)(=O)C2(N)CCCC(Cl)C2)c1 + ClCl ⇌ NC1(S(=O)(=O)Nc2cccc(OCCl)c2)CCCC(Cl)C1 + Cl: chlorination of a saturated carbon; -28.8; -27.9
COc1cccc(NS(=O)(=O)C2(N)CCCC(Cl)C2)c1 ⇌ COc1cccc(NS(=O)(=O)C2(N)CC=CCC2)c1 + Cl: loss of hydrogen chloride; 16.8; 5.4
CC(=O)CC(O)CS(C)(=O)=O + NO ⇌ CC(CC(O)CS(C)(=O)=O)=NO + O: oxime formation; -9.2; -7.4
CC(=O)CC(O)CS(C)(=O)=O + O ⇌ CC(O)(O)CC(O)CS(C)(=O)=O: hydration of the carbonyl group; -6.0; 6.6
CC(=O)CC(O)CS(C)(=O)=O + C ⇌ CC(=O)CCO + CCS(C)(=O)=O: exchange of groups with methane; 7.3; 4.4
CC(=O)CC(O)CS(C)(=O)=O + C#N ⇌ CC(O)(C#N)CC(O)CS(C)(=O)=O: addition of hydrogen cyanide to the carbonyl group; -10.9; 1.4
CC(C)OC(=O)CN(C)C + ClCl ⇌ CC(C)OC(=O)CN(C)CCl + Cl: chlorination of a saturated carbon; -34.4; -33.6
CC(C)OC(=O)CN(C)C + ClCl ⇌ CC(CCl)OC(=O)CN(C)C + Cl: chlorination of a saturated carbon; -27.2; -26.4
CC(C)OC(=O)CN(C)C + O ⇌ CC(C)O + CN(C)CC(=O)O: hydrolysis of the C(=O)-O bond; 3.4; 2.2
CC(C)OC(=O)CN(C)C + C ⇌ CC(=O)OC(C)C + CN(C)C: exchange of groups with methane; 1.6; -0.4